**Enthalpies of homolysis of NC(C(=O)NCC(F)(F)F)C(F)(F)F, computed (isolated molecules, 298.15 K, ±0.03 eV)**

bond	radicals formed	enthalpy of homolysis (eV)
C-N	[NH2] + O=C([CH]C(F)(F)F)NCC(F)(F)F	3.769
C-C	N[CH]C(F)(F)F + O=[C]NCC(F)(F)F	3.450
C-N	NC([C]=O)C(F)(F)F + [NH]CC(F)(F)F	4.329
C-N	[NH]C(=O)C(N)C(F)(F)F + [CH2]C(F)(F)F	4.304
C-C	[CH2]NC(=O)C(N)C(F)(F)F + F[C](F)F	4.001
C-F	NC(C(=O)NC[C](F)F)C(F)(F)F + [F]	5.542
C-C	N[CH]C(=O)NCC(F)(F)F + F[C](F)F	3.633
C-F	NC([C](F)F)C(=O)NCC(F)(F)F + [F]	5.452
N-H	[NH]C(C(=O)NCC(F)(F)F)C(F)(F)F + [H]	4.467
C-H	N[C](C(=O)NCC(F)(F)F)C(F)(F)F + [H]	3.840
N-H	NC(C(=O)[N]CC(F)(F)F)C(F)(F)F + [H]	4.806
C-H	NC(C(=O)N[CH]C(F)(F)F)C(F)(F)F + [H]	4.111